# Proton affinities of CC1CCCCC1O, calculated (isolated molecules, 298.15 K, from a machine-learned potential, ±0.5 kcal/mol)

ion formed: atom, proton affinity (kcal/mol)
- CC1CCCCC1[OH2+]: O, 194.5